## Conformers, computed (gas phase, atoms numbered as in the SMILES, hydrogens last, ±0.1 kcal/mol)

### C=CCCC(=O)OCc1ccc(C)cc1

conformer: shape | relative energy (kcal/mol)
1: C1-C2-C3-C4 0°; C2-C3-C4-C5 67°; C3-C4-C5-O6 37°; C4-C5-O7-C8 174°; C5-O7-C8-C9 -84° | 0.00
2: C1-C2-C3-C4 -116°; C2-C3-C4-C5 -66°; C3-C4-C5-O6 -20°; C4-C5-O7-C8 -179°; C5-O7-C8-C9 85° | 0.23
3: C1-C2-C3-C4 -117°; C2-C3-C4-C5 -67°; C3-C4-C5-O6 -14°; C4-C5-O7-C8 176°; C5-O7-C8-C9 -83° | 0.25
4: C1-C2-C3-C4 117°; C2-C3-C4-C5 179°; C3-C4-C5-O6 4°; C4-C5-O7-C8 -176°; C5-O7-C8-C9 85° | 0.51
5: C1-C2-C3-C4 -116°; C2-C3-C4-C5 180°; C3-C4-C5-O6 1°; C4-C5-O7-C8 176°; C5-O7-C8-C9 -82° | 0.56

### C=CC[C@](O)(OC)c1ccco1

1: C1-C2-C3-C4 -105°; C2-C3-C4-O5 59°; C3-C4-O5-H18 -43°; C3-C4-O6-C7 -177°; C3-C4-C8-C9 -117° | 0.00
2: C1-C2-C3-C4 -122°; C2-C3-C4-O5 -60°; C3-C4-O5-H18 -59°; C3-C4-O6-C7 -173°; C3-C4-C8-C9 -121° | 1.68
3: C1-C2-C3-C4 123°; C2-C3-C4-O5 -53°; C3-C4-O5-H18 -41°; C3-C4-O6-C7 -176°; C3-C4-C8-C9 -117° | 1.71
4: C1-C2-C3-C4 -106°; C2-C3-C4-O5 56°; C3-C4-O5-H18 -38°; C3-C4-O6-C7 168°; C3-C4-C8-C9 96° | 1.93
5: C1-C2-C3-C4 -105°; C2-C3-C4-O5 59°; C3-C4-O5-H18 -44°; C3-C4-O6-C7 -179°; C3-C4-C8-C9 54° | 2.78

### CNC1CCCCCC1

conformer: shape; relative energy (kcal/mol)
1: C1-N2-C3-C4 -63°; 0.00
2: C1-N2-C3-C4 -167°; 0.65
3: C1-N2-C3-C4 -75°; 0.79
4: C1-N2-C3-C4 -72°; 1.04
5: C1-N2-C3-C4 170°; 1.28

### O=C(/C=C\[C@H](O)OC(F)(F)F)[N+](=O)[O-]

conformer: shape | relative energy (kcal/mol)
1: O1-C2-C3-C4 1°; C3-C4-C5-O6 -87°; C4-C5-O6-H18 167°; C4-C5-O7-C8 -153°; C5-O7-C8-F9 -53° | 0.00
2: O1-C2-C3-C4 6°; C3-C4-C5-O6 -96°; C4-C5-O6-H18 168°; C4-C5-O7-C8 -152°; C5-O7-C8-F9 -53° | 0.01
3: O1-C2-C3-C4 8°; C3-C4-C5-O6 -121°; C4-C5-O6-H18 169°; C4-C5-O7-C8 -152°; C5-O7-C8-F9 -173° | 0.14
4: O1-C2-C3-C4 -5°; C3-C4-C5-O6 -128°; C4-C5-O6-H18 171°; C4-C5-O7-C8 -152°; C5-O7-C8-F9 68° | 0.17

18
O=C(/C=C\[C@H](O)OC(F)(F)F)[N+](=O)[O-] conformer 1, 0.00 kcal/mol
O 0.35 0.62 -2.00
C -0.80 0.80 -1.77
C -1.59 0.41 -0.60
C -1.06 -0.22 0.45
C 0.38 -0.64 0.58
O 0.50 -1.89 0.01
O 0.61 -0.69 2.01
C 1.88 -0.48 2.38
F 2.74 -1.29 1.74
F 2.28 0.76 2.13
F 1.98 -0.71 3.67
N -1.62 1.55 -2.86
O -0.98 2.02 -3.77
O -2.83 1.59 -2.71
H -2.64 0.66 -0.61
H -1.69 -0.48 1.29
H 1.06 0.08 0.15
H 1.44 -2.09 -0.10

18
O=C(/C=C\[C@H](O)OC(F)(F)F)[N+](=O)[O-] conformer 2, 0.01 kcal/mol
O -1.09 -0.42 1.78
C -0.39 -1.35 1.54
C 0.35 -1.68 0.32
C 0.41 -0.85 -0.73
C -0.23 0.49 -0.83
O -1.44 0.33 -1.48
O 0.69 1.27 -1.62
C 0.67 2.59 -1.38
F -0.57 3.10 -1.49
F 1.45 3.19 -2.26
F 1.09 2.90 -0.15
N -0.20 -2.39 2.69
O -0.74 -2.13 3.74
O 0.48 -3.38 2.44
H 0.85 -2.64 0.30
H 0.96 -1.16 -1.61
H -0.35 0.98 0.14
H -1.95 1.14 -1.40

18
O=C(/C=C\[C@H](O)OC(F)(F)F)[N+](=O)[O-] conformer 3, 0.14 kcal/mol
O -1.41 -1.57 0.01
C -1.55 -0.90 -0.96
C -1.09 0.46 -1.26
C -0.26 1.15 -0.47
C 0.36 0.70 0.81
O -0.06 1.59 1.79
O 1.78 0.81 0.58
C 2.53 -0.04 1.30
F 3.80 0.26 1.11
F 2.26 0.03 2.61
F 2.34 -1.31 0.94
N -2.35 -1.55 -2.14
O -2.93 -2.58 -1.88
O -2.31 -0.98 -3.21
H -1.45 0.89 -2.18
H 0.02 2.15 -0.76
H 0.13 -0.33 1.06
H 0.18 1.24 2.65

18
O=C(/C=C\[C@H](O)OC(F)(F)F)[N+](=O)[O-] conformer 4, 0.17 kcal/mol
O 1.78 -0.86 0.37
C 1.72 0.16 0.98
C 0.70 1.21 0.99
C -0.36 1.22 0.17
C -0.71 0.22 -0.88
O -0.91 0.94 -2.05
O -1.93 -0.38 -0.43
C -2.13 -1.64 -0.84
F -1.27 -2.50 -0.29
F -3.35 -2.01 -0.51
F -1.98 -1.76 -2.17
N 2.92 0.46 1.94
O 2.90 1.51 2.56
O 3.78 -0.39 2.00
H 0.85 2.01 1.70
H -1.06 2.04 0.24
H 0.04 -0.56 -1.00
H -0.99 0.32 -2.78

### CCS(=O)(=O)[C@H]1CCCSC1

1: C1-C2-S3-O4 -55°; C2-S3-C6-C7 59°; S3 on C6 equatorial | 0.00
2: C1-C2-S3-O4 69°; C2-S3-C6-C7 170°; S3 on C6 equatorial | 0.00
3: C1-C2-S3-O4 -151°; C2-S3-C6-C7 177°; S3 on C6 equatorial | 1.53
4: C1-C2-S3-O4 150°; C2-S3-C6-C7 61°; S3 on C6 equatorial | 1.70
5: C1-C2-S3-O4 -65°; C2-S3-C6-C7 70° | 4.59

### O=C(C/C=N\O)N(O)c1ncns1

1: O1-C2-C3-C4 -3°; C2-C3-C4-N5 179°; C4-N5-O6-H17 -179°; O1-C2-N7-O8 180°; C2-N7-O8-H18 -178°; hydrogen bond O8-H···N10 2.01 Å | 0.00
2: O1-C2-C3-C4 -111°; C2-C3-C4-N5 -179°; C4-N5-O6-H17 180°; O1-C2-N7-O8 -179°; C2-N7-O8-H18 179°; hydrogen bond O8-H···N10 2.01 Å | 1.52
3: O1-C2-C3-C4 112°; C2-C3-C4-N5 -87°; C4-N5-O6-H17 -179°; O1-C2-N7-O8 178°; C2-N7-O8-H18 -178°; hydrogen bond O8-H···N10 2.00 Å | 1.86
4: O1-C2-C3-C4 -108°; C2-C3-C4-N5 108°; C4-N5-O6-H17 -180°; O1-C2-N7-O8 -178°; C2-N7-O8-H18 178°; hydrogen bond O8-H···N10 2.00 Å | 1.89
5: O1-C2-C3-C4 -125°; C2-C3-C4-N5 53°; C4-N5-O6-H17 -179°; O1-C2-N7-O8 1°; C2-N7-O8-H18 -2°; hydrogen bond O8-H···O1 1.86 Å | 3.27

19
O=C(C/C=N\O)N(O)c1ncns1 conformer 1, 0.00 kcal/mol
O 0.02 -1.12 -1.34
C -0.27 -0.36 -0.43
C -1.65 0.08 -0.06
C -2.68 -0.48 -0.99
N -3.93 -0.27 -0.89
O -4.21 0.54 0.23
N 0.74 0.16 0.33
O 0.44 1.04 1.37
C 2.07 -0.11 0.12
N 2.97 0.44 0.89
C 4.19 0.00 0.45
N 4.26 -0.82 -0.56
S 2.72 -1.14 -1.08
H -1.86 -0.23 0.97
H -1.70 1.17 -0.04
H -2.37 -1.10 -1.82
H -5.16 0.61 0.20
H 1.33 1.26 1.70
H 5.09 0.34 0.95

19
O=C(C/C=N\O)N(O)c1ncns1 conformer 2, 1.52 kcal/mol
O -2.01 0.57 0.39
C -1.03 -0.11 0.15
C -0.89 -1.57 0.45
C 0.10 -1.83 1.55
N 0.42 -3.00 1.96
O -0.28 -3.98 1.25
N 0.05 0.50 -0.43
O 1.18 -0.26 -0.74
C 0.09 1.82 -0.77
N 1.16 2.31 -1.34
C 0.92 3.64 -1.56
N -0.22 4.16 -1.21
S -1.15 2.97 -0.53
H -1.87 -1.94 0.74
H -0.58 -2.11 -0.44
H 0.61 -1.02 2.05
H 0.05 -4.79 1.65
H 1.76 0.41 -1.14
H 1.68 4.25 -2.03

19
O=C(C/C=N\O)N(O)c1ncns1 conformer 3, 1.86 kcal/mol
O -1.23 1.37 -0.46
C -0.39 0.53 -0.73
C 0.63 0.64 -1.83
C 2.03 0.78 -1.29
N 2.59 1.88 -0.97
O 1.74 2.96 -1.17
N -0.35 -0.61 0.02
O 0.58 -1.61 -0.29
C -1.20 -0.87 1.06
N -1.10 -2.01 1.71
C -2.06 -1.99 2.69
N -2.85 -0.95 2.81
S -2.43 0.16 1.64
H 0.58 -0.26 -2.45
H 0.36 1.51 -2.42
H 2.63 -0.10 -1.14
H 2.28 3.71 -0.91
H 0.36 -2.29 0.38
H -2.16 -2.83 3.35

19
O=C(C/C=N\O)N(O)c1ncns1 conformer 4, 1.89 kcal/mol
O -0.28 -1.37 -1.26
C -0.53 -0.70 -0.27
C -1.90 -0.34 0.22
C -2.19 1.12 -0.01
N -2.99 1.60 -0.88
O -3.61 0.61 -1.63
N 0.53 -0.22 0.46
O 0.29 0.52 1.62
C 1.84 -0.46 0.16
N 2.78 0.01 0.93
C 3.98 -0.38 0.39
N 3.99 -1.10 -0.70
S 2.42 -1.37 -1.17
H -2.61 -0.96 -0.32
H -1.96 -0.54 1.29
H -1.68 1.86 0.59
H -4.17 1.12 -2.23
H 1.20 0.70 1.93
H 4.90 -0.10 0.88